Isomers, calculated (isolated molecules, 298.15 K):

C5H11NO (±1.4 kJ/mol):

isomer             enthalpy above the lowest of these (kJ/mol)
C=C[C@@H](N)COC    106.7
CC(C)[C@@H](C)N=O  184.9
O[C@@H]1CCCNC1     0.0
C[C@@H](C=O)N(C)C  67.1
C[C@@](N)(O)C1CC1  48.4
CC(C)CCN=O         195.6
C[C@@H]1CCNCO1     16.5
C=CCNCOC           125.4

C11H13NO2 (±3 kJ/mol):

isomer                      enthalpy above the lowest of these (kJ/mol)
COC(=O)/C=C(\C)c1ccc(N)cc1  0.5
COC(=O)/C(C)=C/c1ccc(N)cc1  0.0

C9H8F4O (±3 kJ/mol):

isomer                         enthalpy above the lowest of these (kJ/mol)
FC[C@@H](OC(F)(F)F)c1ccccc1    43.5
Fc1ccc(COCC(F)(F)F)cc1         84.6
F[C@@H](CC(F)(F)F)Oc1ccccc1    34.8
O[C@@H](F)Cc1ccc(C(F)(F)F)cc1  0.0
OC[C@@H](F)c1ccc(C(F)(F)F)cc1  39.8
FC(F)OCc1ccccc1C(F)F           67.1
F[C@@H](Cc1ccccc1)OC(F)(F)F    12.3
O[C@@H](CC(F)(F)F)c1ccc(F)cc1  27.3
CCc1cc(OC(F)(F)F)ccc1F         33.6
F[C@@H](COc1ccccc1)C(F)(F)F    83.4

C15H17N5OS2 (±1.4 kJ/mol):

isomer                                       enthalpy above the lowest of these (kJ/mol)
CN(c1nscc1S)[C@H]1CN[C@@H](OC#Cc2cccnc2)NC1  9.5
CN(c1nscc1S)[C@H]1CN[C@H](OC#Cc2cccnc2)NC1   0.0

C12H15NO2 (±1 kJ/mol):

isomer                              enthalpy above the lowest of these (kJ/mol)
Cc1ccc([C@@H](O)[C@H](O)CCC#N)cc1   0.0
Cc1ccc([C@@H](O)[C@@H](O)CCC#N)cc1  4.5

C8H12O2 (±0.8 kJ/mol):

isomer                    enthalpy above the lowest of these (kJ/mol)
C=C[C@@H](O)/C=C/C(=O)CC  0.0
C=C[C@@H](O)/C=C\C(=O)CC  2.6

C9H9BrO (±0.9 kJ/mol):

isomer             enthalpy above the lowest of these (kJ/mol)
BrC/C=C/Oc1ccccc1  1.7
BrC/C=C\Oc1ccccc1  0.0

C9H18O3 (±2 kJ/mol):

isomer               enthalpy above the lowest of these (kJ/mol)
COCCC(OC)(OC)C1CC1   61.7
C=C(C)C(CCOC)(OC)OC  24.2
C=CCC(CCCO)(OC)OC    0.0